Computed conformers (isolated molecules, atoms numbered as in the SMILES, hydrogens last, machine-learned potential, ±0.1 kcal/mol):

Cc1cccc2c1NC[C@@H](S(C)(=O)=O)CC2:

conformer  shape                 energy above the lowest (kcal/mol)
1          C9-C10-S11-C12 68°    0.00
2          C9-C10-S11-C12 -173°  0.21
3          C9-C10-S11-C12 72°    0.40
4          C9-C10-S11-C12 -70°   0.64
5          C9-C10-S11-C12 -167°  1.43

Cc1cccc2cc(O[C@@]3(Cl)CC[C@@]4(F)CCNC[C@@H]4C3)oc12:

conformer  shape                                                                                                                                                                                                           energy above the lowest (kcal/mol)
1          C7-C8-O9-C10 -88°; C8-O9-C10-Cl11 70°; O9 on C10 axial; Cl11 on C10 equatorial; F15 on C14 axial; C16 on C14 equatorial; C19 on C20 equatorial; C13 on C14 equatorial; F15 on C14 axial; C21 on C20 equatorial  0.00
2          C7-C8-O9-C10 88°; C8-O9-C10-Cl11 -69°; O9 on C10 axial; Cl11 on C10 equatorial; F15 on C14 axial; C16 on C14 equatorial; C19 on C20 equatorial; C13 on C14 equatorial; F15 on C14 axial; C21 on C20 equatorial  0.48
3          C7-C8-O9-C10 123°; C8-O9-C10-Cl11 81°; O9 on C10 axial; Cl11 on C10 equatorial; F15 on C14 axial; C16 on C14 equatorial; C19 on C20 equatorial; C13 on C14 equatorial; F15 on C14 axial; C21 on C20 equatorial  1.02
4          C7-C8-O9-C10 127°; C8-O9-C10-Cl11 82°; O9 on C10 axial; Cl11 on C10 equatorial; F15 on C14 axial; C16 on C14 equatorial; C19 on C20 equatorial; C13 on C14 equatorial; F15 on C14 axial; C21 on C20 equatorial  1.78

Cc1cccc2cc(O[C@@]3(Cl)CC[C@@]4(F)CCNC[C@H]4C3)oc12:

conformer  shape                                                                                                                                                                                                       energy above the lowest (kcal/mol)
1          C7-C8-O9-C10 -122°; C8-O9-C10-Cl11 50°; O9 on C10 axial; Cl11 on C10 equatorial; F15 on C14 axial; C16 on C14 equatorial; C19 on C20 axial; C13 on C14 axial; F15 on C14 equatorial; C21 on C20 equatorial  0.00
2          C7-C8-O9-C10 -23°; C8-O9-C10-Cl11 73°                                                                                                                                                                       5.14
3          C7-C8-O9-C10 -131°; C8-O9-C10-Cl11 52°                                                                                                                                                                      5.53

Cc1cccc2cc(O[C@@]3(Cl)CC[C@]4(F)CCNC[C@@H]4C3)oc12:

conformer  shape                                                                                                                                                                                                      energy above the lowest (kcal/mol)
1          C7-C8-O9-C10 48°; C8-O9-C10-Cl11 -75°; O9 on C10 axial; Cl11 on C10 equatorial; F15 on C14 equatorial; C16 on C14 axial; C19 on C20 equatorial; C13 on C14 equatorial; F15 on C14 axial; C21 on C20 axial  0.00
2          C7-C8-O9-C10 83°; C8-O9-C10-Cl11 -72°                                                                                                                                                                      4.57
3          C7-C8-O9-C10 48°; C8-O9-C10-Cl11 -75°                                                                                                                                                                      5.39
4          C7-C8-O9-C10 -124°; C8-O9-C10-Cl11 -83°                                                                                                                                                                    6.32
5          C7-C8-O9-C10 102°; C8-O9-C10-Cl11 68°                                                                                                                                                                      6.70